**Computed isomers (isolated molecules, 298.15 K, ±0.3 kcal/mol)**

C8H16O2

| isomer | enthalpy above the lowest of these (kcal/mol) |
| --- | --- |
| CC(C)(C)[C@@H](O)C[C@@H]1CO1 | 0.0 |
| CC(C)(C)[C@@H](O)C[C@H]1CO1 | 0.4 |

C13H10

| isomer | enthalpy above the lowest of these (kcal/mol) |
| --- | --- |
| C#CC/C=C/c1cccc(C#C)c1 | 0.0 |
| C#CC/C=C\c1cccc(C#C)c1 | 2.0 |

C7H5N5O3

| isomer | enthalpy above the lowest of these (kcal/mol) |
| --- | --- |
| C#CN(/C=N/O)c1cncc([N+](=O)[O-])n1 | 0.0 |
| C#CN(/C=N\O)c1cncc([N+](=O)[O-])n1 | 2.1 |

C6H10O4

| isomer | enthalpy above the lowest of these (kcal/mol) |
| --- | --- |
| COC(=O)C/C(O)=C/CO | 0.0 |
| COC(=O)C/C(O)=C\CO | 1.4 |

C4H9NO2

| isomer | enthalpy above the lowest of these (kcal/mol) |
| --- | --- |
| C[C@@H](CN)C(=O)O | 0.0 |
| CNC(=O)CCO | 7.4 |
| COCNC(C)=O | 15.0 |
| CC(=N)OCCO | 22.0 |
| CCOC(=N)CO | 24.3 |
| O[C@@H]1CNCCO1 | 26.2 |
| CN(/C=C\O)CO | 41.0 |
| OCC[C@@H]1N[C@H]1O | 44.7 |
| COC[C@@H]1N[C@H]1O | 55.2 |
| COC[N@@]1C[C@@H]1O | 59.0 |
| ON[C@@H]1CCOC1 | 62.1 |
| O=NCCCCO | 71.8 |

C11H12N2O3

| isomer | enthalpy above the lowest of these (kcal/mol) |
| --- | --- |
| CC(=O)OCC(=O)/N=C/c1ccc(N)cc1 | 0.0 |
| CC(=O)OCC(=O)/N=C\c1ccc(N)cc1 | 2.4 |

C10H8F3N3O2

| isomer | enthalpy above the lowest of these (kcal/mol) |
| --- | --- |
| O=C(F)c1nnc2c(n1)[C@@H]1CCO[C@@H]1[C@H]2C(F)F | 0.0 |
| O=C(F)c1nnc2c(n1)[C@@H]1CCO[C@@H]1[C@@H]2C(F)F | 2.4 |
| O=C(F)c1nnc2c(n1)[C@@H]1CCO[C@H]1[C@@H]2C(F)F | 16.5 |
| O=C(F)c1nnc2c(n1)[C@@H]1CCO[C@H]1[C@H]2C(F)F | 17.7 |

C12H19N3O

| isomer | enthalpy above the lowest of these (kcal/mol) |
| --- | --- |
| CC(C)[C@@H]1CC[C@H](NC(=O)c2c[nH]cn2)C1 | 0.0 |
| CC(C)[C@@H]1CC[C@@H](NC(=O)c2c[nH]cn2)C1 | 0.1 |